**Conformers of NCc1c(Cl)cnc2cnnnc12 (computed, isolated molecules, atoms numbered as in the SMILES, hydrogens last, machine-learned potential, ±0.4 kJ/mol)**

| conformer | shape | relative energy (kJ/mol) |
| --- | --- | --- |
| 1 | H14-N1-C2-C3 57°; N1-C2-C3-C4 -83° | 0.00 |
| 2 | H14-N1-C2-C3 -167°; N1-C2-C3-C4 112° | 0.42 |